# Enthalpies of homolysis of CC(=O)c1ncccc1S (computed, gas phase, 298.15 K, ±2 kJ/mol)

bond,radicals formed,enthalpy of homolysis (kJ/mol)
S-H,CC(=O)c1ncccc1[S] + [H],344
C-C,[CH3] + O=[C]c1ncccc1S,371
C-S,CC(=O)c1[c]cccn1 + [SH],375
C-C,C[C]=O + Sc1[c]nccc1,392
C-H,[CH2]C(=O)c1ncccc1S + [H],401
C-H,CC(=O)c1n[c]ccc1S + [H],451
C-H,CC(=O)c1ncc[c]c1S + [H],472
C-H,CC(=O)c1nc[c]cc1S + [H],474